A distorted molecule: calculated positions (Å) and forces (meV/Å, ±9); atoms in the order of the SMILES, hydrogens last

## N#Cc1cc(Br)no1

Energy above the relaxed shape: 72 meV

9
positions, forces
N -1.591 1.328 2.537 87 -139 -278
C -1.138 0.875 1.569 -126 216 341
C -0.520 0.323 0.419 974 -527 -241
C 0.712 -0.265 0.252 -2069 605 -2113
C 0.684 -0.584 -1.163 -274 309 1398
Br 2.028 -1.387 -2.129 209 -148 -193
N -0.443 -0.250 -1.728 33 91 -222
O -1.211 0.345 -0.741 42 -144 208
H 1.493 -0.371 0.922 1125 -264 1100